# Electron affinities of radicals (computed, gas phase, 298.15 K, ±0.5 kcal/mol)

| radical | anion | electron affinity (kcal/mol) |
| --- | --- | --- |
| [NH]C(=O)N1CC(Br)CC1=O | [NH-]C(=O)N1CC(Br)CC1=O | 75.2 |